Bridge cut from copper, Cu44, computed:

Root-mean-square spreads of the atoms along three axes (Å): as cut 5.8 × 2.9 × 0.9, relaxed 2.9 × 2.3 × 1.6

Energy released: 24.6 eV, error not measured

---

Octopus cut from diamond, C23H26, heated, 1.5 ps at each temperature:

| temperature (K) | bonds left from before heating | pieces | outcome |
| --- | --- | --- | --- |
| 300 | 100% | 1 | holds its shape |
| 700 | 100% | 1 | holds its shape |
| 1100 | 100% | 1 | holds its shape |
| 1600 | 100% | 1 | holds its shape |
| 2200 | 100% | 1 | holds its shape |

Relaxed (Å):
C -2.58 0.92 0.88
C -1.45 0.41 1.78
C -1.79 1.72 -0.16
C -0.86 -0.81 1.05
C -0.82 0.81 -0.93
C -0.96 2.61 0.76
C 0.03 -1.77 1.84
C -0.02 -0.08 0.03
C 0.35 1.46 -1.69
C -0.32 1.53 1.69
C -0.04 3.48 -0.06
C 0.84 -2.63 0.85
C 0.88 -0.85 -0.90
C 0.99 -0.97 2.71
C 0.84 0.85 0.94
C 0.94 2.60 -0.83
C 1.76 -1.76 -0.03
C 1.50 0.34 -1.67
C 1.77 -0.04 1.80
C 1.76 1.80 0.15
C 2.65 -0.89 0.85
C 2.62 0.96 -0.80
C 3.51 -0.02 -0.06
H -3.17 0.11 0.47
H -3.25 1.59 1.41
H -1.77 0.19 2.80
H -2.43 2.30 -0.84
H -1.65 -1.39 0.56
H -1.40 0.15 -1.59
H -1.63 3.23 1.36
H -0.59 -2.42 2.46
H 0.08 1.77 -2.70
H -0.03 1.94 2.66
H 0.54 4.16 0.57
H -0.65 4.09 -0.73
H 0.15 -3.20 0.21
H 1.45 -3.35 1.40
H 0.28 -1.47 -1.57
H 0.43 -0.40 3.46
H 1.67 -1.63 3.25
H 1.59 3.23 -1.44
H 2.39 -2.40 -0.65
H 1.85 0.06 -2.67
H 2.42 0.62 2.40
H 2.35 2.42 0.83
H 3.29 -1.53 1.46
H 3.23 1.63 -1.41
H 4.24 0.54 0.53
H 4.07 -0.65 -0.76

---

Skateboard cut from different solids and heated, 1.5 ps at each temperature:

cut from,atoms,300 K,700 K,1100 K,1600 K,2200 K
silicon carbide,C41H82Si30,holds its shape,holds its shape,holds its shape,holds its shape,bends but holds
silver chloride,Ag18Cl18,loses its shape without heat,loses its shape without heat,loses its shape without heat,loses its shape without heat,loses its shape without heat
silver,Ag50,loses its shape without heat,loses its shape without heat,loses its shape without heat,loses its shape without heat,loses its shape without heat
table salt,Na35Cl35,holds its shape,holds its shape,rearranges,loses its order,loses its order and sheds a piece
germanium,Ge59H76,holds its shape,holds its shape,holds its shape,bends but holds,loses a piece
silicon,H36Si25,holds its shape,holds its shape,bends but holds,holds its shape,holds its shape
germanium,Ge57H68,holds its shape,holds its shape,holds its shape,holds its shape,holds its shape
copper,Cu46,loses its shape without heat,loses its shape without heat,loses its shape without heat,loses its shape without heat,loses its shape without heat
calcium oxide,Ca24O24,loses its shape without heat,loses its shape without heat,loses its shape without heat,loses its shape without heat,loses its shape without heat
gallium nitride,Ga14N14,bends but holds,bends but holds,bends but holds,bends but holds,bends but holds
calcium oxide,Ca18O18,loses its shape without heat,loses its shape without heat,loses its shape without heat,loses its shape without heat,loses its shape without heat
copper,Cu60,loses its shape without heat,loses its shape without heat,loses its shape without heat,loses its shape without heat,loses its shape without heat
lithium fluoride,Li23F23,loses its shape without heat,loses its shape without heat,loses its shape without heat,loses its shape without heat,loses its shape without heat
silicon,H36Si26,holds its shape,holds its shape,holds its shape,holds its shape,holds its shape
calcium oxide,Ca14O14,loses its shape without heat,loses its shape without heat,loses its shape without heat,loses its shape without heat,loses its shape without heat
zinc sulfide,Zn12S12,loses its shape without heat,loses its shape without heat,loses its shape without heat,loses its shape without heat,loses its shape without heat
lithium fluoride,Li26F26,loses its shape without heat,loses its shape without heat,loses its shape without heat,loses its shape without heat,loses its shape without heat
table salt,Na31Cl31,holds its shape,bends but holds,rearranges,loses its order,loses its order
potassium bromide,K24Br24,loses its shape without heat,loses its shape without heat,loses its shape without heat,loses its shape without heat,loses its shape without heat
germanium,Ge55H66,holds its shape,holds its shape,holds its shape,holds its shape,holds its shape
silver,Ag56,loses its shape without heat,loses its shape without heat,loses its shape without heat,loses its shape without heat,loses its shape without heat
silicon,H72Si53,holds its shape,holds its shape,holds its shape,holds its shape,holds its shape
cubic boron nitride,B13H44N13,loses its shape without heat,loses its shape without heat,loses its shape without heat,loses its shape without heat,loses its shape without heat
germanium,Ge20H32,bends but holds,bends but holds,bends but holds,bends but holds,bends but holds
germanium,Ge62H76,holds its shape,holds its shape,holds its shape,holds its shape,bends but holds
copper,Cu50,loses its shape without heat,loses its shape without heat,loses its shape without heat,loses its shape without heat,loses its shape without heat
diamond,C36H50,holds its shape,holds its shape,holds its shape,holds its shape,bends but holds
silicon,H60Si53,holds its shape,holds its shape,holds its shape,holds its shape,holds its shape
gallium nitride,Ga14N14,bends but holds,bends but holds,loses a piece,loses its order and sheds a piece,loses its order and sheds a piece
magnesium oxide,Mg28O28,bends but holds,bends but holds,bends but holds,bends but holds,rearranges
magnesium oxide,Mg17O17,loses its shape without heat,loses its shape without heat,loses its shape without heat,loses its shape without heat,loses its shape without heat
table salt,Na31Cl31,bends but holds,bends but holds,rearranges,loses its order,loses its order
germanium,Ge40H52,holds its shape,holds its shape,holds its shape,holds its shape,bends but holds
diamond,C27H36,holds its shape,holds its shape,holds its shape,holds its shape,holds its shape
magnesium oxide,Mg22O22,loses its shape without heat,loses its shape without heat,loses its shape without heat,loses its shape without heat,loses its shape without heat
silver chloride,Ag24Cl24,loses its shape without heat,loses its shape without heat,loses its shape without heat,loses its shape without heat,loses its shape without heat
copper,Cu54,loses its shape without heat,loses its shape without heat,loses its shape without heat,loses its shape without heat,loses its shape without heat

---

Wagon cut from germanium, Ge60H66, heated, 1.5 ps at each temperature:

| temperature (K) | bonds left from before heating | pieces | outcome |
| --- | --- | --- | --- |
| 300 | 100% | 1 | holds its shape |
| 700 | 100% | 1 | holds its shape |
| 1100 | 100% | 1 | holds its shape |
| 1600 | 100% | 1 | holds its shape |
| 2200 | 95% | 2 | loses a piece |

Pieces at the end of 2200 K: Ge59H64 and GeH2